Computed bond dissociation enthalpy by substituent (isolated molecules, 298.15 K, ±2 kJ/mol)

{"substituent": "dihydroxyboryl", "molecule": "OB(O)CCCOC(F)(F)F", "product": "OB(O)C[CH]COC(F)(F)F + [H]", "bond_dissociation_enthalpy_kj_per_mol": 405}
{"substituent": "bromo", "molecule": "FC(F)(F)OCCCBr", "product": "FC(F)(F)OC[CH]CBr + [H]", "bond_dissociation_enthalpy_kj_per_mol": 412}
{"substituent": "allyl", "molecule": "C=CCCCCOC(F)(F)F", "product": "C=CCC[CH]COC(F)(F)F + [H]", "bond_dissociation_enthalpy_kj_per_mol": 418}
{"substituent": "H", "molecule": "CCCOC(F)(F)F", "product": "C[CH]COC(F)(F)F + [H]", "bond_dissociation_enthalpy_kj_per_mol": 419}
{"substituent": "methoxymethyl", "molecule": "COCCCCOC(F)(F)F", "product": "COCC[CH]COC(F)(F)F + [H]", "bond_dissociation_enthalpy_kj_per_mol": 420}
{"substituent": "chloro", "molecule": "FC(F)(F)OCCCCl", "product": "FC(F)(F)OC[CH]CCl + [H]", "bond_dissociation_enthalpy_kj_per_mol": 420}
{"substituent": "4-chlorophenyl", "molecule": "FC(F)(F)OCCCc1ccc(Cl)cc1", "product": "FC(F)(F)OC[CH]Cc1ccc(Cl)cc1 + [H]", "bond_dissociation_enthalpy_kj_per_mol": 422}
{"substituent": "formyl", "molecule": "O=CCCCOC(F)(F)F", "product": "O=CC[CH]COC(F)(F)F + [H]", "bond_dissociation_enthalpy_kj_per_mol": 423}
{"substituent": "amino", "molecule": "NCCCOC(F)(F)F", "product": "NC[CH]COC(F)(F)F + [H]", "bond_dissociation_enthalpy_kj_per_mol": 424}

{"substituent": "methoxy", "molecule": "COc1cnccc1-c1ccccc1", "product": "COc1cnc[c]c1-c1ccccc1 + [H]", "bond_dissociation_enthalpy_kj_per_mol": 472}
{"substituent": "tert-butyl", "molecule": "CC(C)(C)c1cnccc1-c1ccccc1", "product": "CC(C)(C)c1cnc[c]c1-c1ccccc1 + [H]", "bond_dissociation_enthalpy_kj_per_mol": 472}
{"substituent": "fluoro", "molecule": "Fc1cnccc1-c1ccccc1", "product": "Fc1cnc[c]c1-c1ccccc1 + [H]", "bond_dissociation_enthalpy_kj_per_mol": 473}
{"substituent": "isopropyl", "molecule": "CC(C)c1cnccc1-c1ccccc1", "product": "CC(C)c1cnc[c]c1-c1ccccc1 + [H]", "bond_dissociation_enthalpy_kj_per_mol": 473}
{"substituent": "cyclopropyl", "molecule": "c1ccc(-c2ccncc2C2CC2)cc1", "product": "[c]1cncc(C2CC2)c1-c1ccccc1 + [H]", "bond_dissociation_enthalpy_kj_per_mol": 473}
{"substituent": "H", "molecule": "c1ccc(-c2ccncc2)cc1", "product": "[c]1cnccc1-c1ccccc1 + [H]", "bond_dissociation_enthalpy_kj_per_mol": 473}
{"substituent": "aminomethyl", "molecule": "NCc1cnccc1-c1ccccc1", "product": "NCc1cnc[c]c1-c1ccccc1 + [H]", "bond_dissociation_enthalpy_kj_per_mol": 473}
{"substituent": "phenyl", "molecule": "c1ccc(-c2ccncc2-c2ccccc2)cc1", "product": "[c]1cncc(-c2ccccc2)c1-c1ccccc1 + [H]", "bond_dissociation_enthalpy_kj_per_mol": 474}
{"substituent": "ethyl", "molecule": "CCc1cnccc1-c1ccccc1", "product": "CCc1cnc[c]c1-c1ccccc1 + [H]", "bond_dissociation_enthalpy_kj_per_mol": 474}
{"substituent": "acetamido", "molecule": "CC(=O)Nc1cnccc1-c1ccccc1", "product": "CC(=O)Nc1cnc[c]c1-c1ccccc1 + [H]", "bond_dissociation_enthalpy_kj_per_mol": 474}
{"substituent": "vinyl", "molecule": "C=Cc1cnccc1-c1ccccc1", "product": "C=Cc1cnc[c]c1-c1ccccc1 + [H]", "bond_dissociation_enthalpy_kj_per_mol": 474}
{"substituent": "hydroxymethyl", "molecule": "OCc1cnccc1-c1ccccc1", "product": "OCc1cnc[c]c1-c1ccccc1 + [H]", "bond_dissociation_enthalpy_kj_per_mol": 474}
{"substituent": "methyl", "molecule": "Cc1cnccc1-c1ccccc1", "product": "Cc1cnc[c]c1-c1ccccc1 + [H]", "bond_dissociation_enthalpy_kj_per_mol": 474}
{"substituent": "acetyl", "molecule": "CC(=O)c1cnccc1-c1ccccc1", "product": "CC(=O)c1cnc[c]c1-c1ccccc1 + [H]", "bond_dissociation_enthalpy_kj_per_mol": 475}
{"substituent": "carbamoyl", "molecule": "NC(=O)c1cnccc1-c1ccccc1", "product": "NC(=O)c1cnc[c]c1-c1ccccc1 + [H]", "bond_dissociation_enthalpy_kj_per_mol": 475}
{"substituent": "methoxycarbonyl", "molecule": "COC(=O)c1cnccc1-c1ccccc1", "product": "COC(=O)c1cnc[c]c1-c1ccccc1 + [H]", "bond_dissociation_enthalpy_kj_per_mol": 475}
{"substituent": "methylsulfonyl", "molecule": "CS(=O)(=O)c1cnccc1-c1ccccc1", "product": "CS(=O)(=O)c1cnc[c]c1-c1ccccc1 + [H]", "bond_dissociation_enthalpy_kj_per_mol": 476}
{"substituent": "cyano", "molecule": "N#Cc1cnccc1-c1ccccc1", "product": "N#Cc1cnc[c]c1-c1ccccc1 + [H]", "bond_dissociation_enthalpy_kj_per_mol": 476}
{"substituent": "formyl", "molecule": "O=Cc1cnccc1-c1ccccc1", "product": "O=Cc1cnc[c]c1-c1ccccc1 + [H]", "bond_dissociation_enthalpy_kj_per_mol": 477}
{"substituent": "nitro", "molecule": "O=[N+]([O-])c1cnccc1-c1ccccc1", "product": "O=[N+]([O-])c1cnc[c]c1-c1ccccc1 + [H]", "bond_dissociation_enthalpy_kj_per_mol": 477}

{"substituent": "methoxycarbonyl", "molecule": "COC(=O)C(O)C(=O)Cc1ccc(Cl)cc1", "product": "COC(=O)[CH]O + O=[C]Cc1ccc(Cl)cc1", "bond_dissociation_enthalpy_kj_per_mol": 290}
{"substituent": "isopropenyl", "molecule": "C=C(C)C(O)C(=O)Cc1ccc(Cl)cc1", "product": "C=C(C)[CH]O + O=[C]Cc1ccc(Cl)cc1", "bond_dissociation_enthalpy_kj_per_mol": 293}
{"substituent": "silyl", "molecule": "O=C(Cc1ccc(Cl)cc1)C(O)[SiH3]", "product": "O=[C]Cc1ccc(Cl)cc1 + O[CH][SiH3]", "bond_dissociation_enthalpy_kj_per_mol": 331}
{"substituent": "H", "molecule": "O=C(CO)Cc1ccc(Cl)cc1", "product": "O=[C]Cc1ccc(Cl)cc1 + [CH2]O", "bond_dissociation_enthalpy_kj_per_mol": 345}
{"substituent": "cyanomethyl", "molecule": "N#CCC(O)C(=O)Cc1ccc(Cl)cc1", "product": "N#CC[CH]O + O=[C]Cc1ccc(Cl)cc1", "bond_dissociation_enthalpy_kj_per_mol": 346}
{"substituent": "bromo", "molecule": "O=C(Cc1ccc(Cl)cc1)C(O)Br", "product": "O=[C]Cc1ccc(Cl)cc1 + O[CH]Br", "bond_dissociation_enthalpy_kj_per_mol": 348}